## Computed reaction enthalpies from bond strengths (gas phase, 298.15 K, bond dissociation enthalpies in kcal/mol, machine-learned potential, ±0.5 kcal/mol)

N#Cc1ccc(CCCC2CC2)cc1 + hydrogen bromide, Br -> BrCCC1CC1 + Cc1ccc(C#N)cc1
Broken: C-C in N#Cc1ccc(CCCC2CC2)cc1 77.1, Br-H in hydrogen bromide, Br 87.2
Formed: C-Br in BrCCC1CC1 71.5, C-H in Cc1ccc(C#N)cc1 89.2
ΔH = 164.3 - 160.7 = 3.6 kcal/mol

Nc1cncc(CO)c1 + hydrogen fluoride, F -> NF + 3-hydroxymethylpyridine, OCc1cccnc1
Broken: N-C in Nc1cncc(CO)c1 104.4, F-H in hydrogen fluoride, F 136.3
Formed: N-F in NF 69.7, C-H in 3-hydroxymethylpyridine, OCc1cccnc1 113.1
ΔH = 240.7 - 182.8 = 57.9 kcal/mol

NCc1nccc([N+](=O)[O-])n1 + hydrogen bromide, Br -> NBr + Cc1nccc([N+](=O)[O-])n1
Broken: N-C in NCc1nccc([N+](=O)[O-])n1 76.2, Br-H in hydrogen bromide, Br 87.2
Formed: N-Br in NBr 52.1, C-H in Cc1nccc([N+](=O)[O-])n1 92.5
ΔH = 163.4 - 144.6 = 18.8 kcal/mol